## Conformers of O=C(O)c1cc([N+](=O)[O-])cc(S)n1, calculated (isolated molecules, atoms numbered as in the SMILES, hydrogens last, ±0.1 kcal/mol)

conformer,shape,ΔE (kcal/mol)
1,O1-C2-O3-H14 -180°; O1-C2-C4-C5 0°; C5-C6-N7-O8 -1°; C10-C11-S12-H17 180°; hydrogen bond O3-H···N13 2.01 Å,0.00
2,O1-C2-O3-H14 180°; O1-C2-C4-C5 0°; C5-C6-N7-O8 0°; C10-C11-S12-H17 0°; hydrogen bond O3-H···N13 2.02 Å,0.38
3,O1-C2-O3-H14 0°; O1-C2-C4-C5 0°; C5-C6-N7-O8 0°; C10-C11-S12-H17 180°,1.81
4,O1-C2-O3-H14 0°; O1-C2-C4-C5 179°; C5-C6-N7-O8 0°; C10-C11-S12-H17 179°,2.68